**Calculated reaction energies (gas phase, 298.15 K, ±2 kJ/mol)**

{"reaction": "CC(O)C(O)C1CO1 -> CC(O)C(=O)C1CO1 + hydrogen, [H][H]", "reaction_enthalpy_kj_per_mol": 74.1, "gibbs_energy_of_reaction_kj_per_mol": 34.9}